## Vibrations (calculated, isolated molecules, harmonic)

### CC(=O)C[C@@H](Cl)COC(F)(F)F, C6H8ClF3O2

Vibrational wavenumbers, cm⁻¹: 12, 26, 42, 84, 105, 128, 149, 163, 233, 280, 332, 404, 436, 440, 472, 538, 580, 625, 630, 705, 731, 837, 860, 909, 942, 973, 1032, 1056, 1113, 1161, 1193, 1198, 1224, 1249, 1277, 1299, 1318, 1363, 1394, 1411, 1437, 1461, 1475, 1486, 1521, 1771, 3046, 3057, 3080, 3104, 3118, 3125, 3143, 3168
Zero-point energy: 89.9 kcal/mol
Entropy at 298.15 K (vibrations below 60 cm^-1 counted as 60): 477.4 J/(mol K)
Rotational constants (GHz): 0.914, 0.536, 0.397

### CC(=O)C[C@@H](Cl)CP(C)C, C7H14ClOP

Vibrational wavenumbers, cm⁻¹: 64, 72, 86, 99, 123, 147, 165, 194, 199, 220, 254, 284, 288, 327, 380, 432, 478, 581, 681, 724, 734, 776, 797, 832, 843, 868, 895, 933, 959, 972, 1009, 1057, 1138, 1158, 1196, 1221, 1273, 1276, 1318, 1332, 1349, 1389, 1406, 1454, 1465, 1470, 1472, 1473, 1477, 1486, 1487, 1769, 3023, 3026, 3027, 3041, 3045, 3079, 3094, 3113, 3114, 3115, 3126, 3128, 3136, 3165
Zero-point energy: 124.8 kcal/mol
Entropy at 298.15 K (vibrations below 60 cm^-1 counted as 60): 480.4 J/(mol K)
Rotational constants (GHz): 0.944, 0.765, 0.511

### CC(=O)C[C@@H](Cl)Cc1ccc([N+](=O)[O-])cc1, C11H12ClNO3

Vibrational wavenumbers, cm⁻¹: 19, 39, 49, 59, 74, 106, 123, 151, 153, 200, 267, 292, 301, 351, 375, 408, 422, 466, 475, 529, 560, 576, 641, 654, 711, 716, 765, 804, 827, 858, 865, 870, 896, 927, 956, 985, 990, 1002, 1036, 1065, 1119, 1132, 1135, 1189, 1198, 1200, 1229, 1237, 1263, 1334, 1338, 1348, 1370, 1386, 1396, 1411, 1448, 1458, 1474, 1485, 1491, 1536, 1585, 1650, 1654, 1769, 3040, 3047, 3067, 3087, 3113, 3119, 3124, 3165, 3179, 3205, 3233, 3235
Zero-point energy: 135.8 kcal/mol
Entropy at 298.15 K (vibrations below 60 cm^-1 counted as 60): 530.7 J/(mol K)
Rotational constants (GHz): 0.724, 0.272, 0.222

### CC(=O)C[C@@H](Cl)N(C)C, C6H12ClNO

Vibrational wavenumbers, cm⁻¹: 21, 70, 94, 145, 167, 189, 209, 234, 282, 298, 354, 411, 454, 468, 528, 589, 607, 822, 870, 914, 980, 1045, 1074, 1076, 1122, 1139, 1183, 1188, 1219, 1237, 1265, 1346, 1374, 1397, 1432, 1446, 1466, 1473, 1483, 1484, 1493, 1507, 1510, 1528, 1781, 3001, 3004, 3040, 3044, 3095, 3103, 3110, 3121, 3136, 3144, 3149, 3168
Zero-point energy: 111.6 kcal/mol
Entropy at 298.15 K (vibrations below 60 cm^-1 counted as 60): 433.6 J/(mol K)
Rotational constants (GHz): 2.197, 0.819, 0.770

### CC(=O)C[C@@H](Cl)Oc1ccccc1, C10H11ClO2

Vibrational wavenumbers, cm⁻¹: 32, 38, 46, 84, 104, 136, 154, 218, 286, 301, 381, 420, 434, 440, 480, 528, 570, 623, 626, 708, 750, 772, 804, 849, 853, 888, 931, 969, 988, 1004, 1011, 1022, 1044, 1093, 1104, 1146, 1172, 1182, 1187, 1234, 1258, 1279, 1319, 1349, 1363, 1398, 1421, 1453, 1473, 1485, 1489, 1530, 1641, 1647, 1775, 3043, 3062, 3110, 3115, 3131, 3166, 3185, 3192, 3200, 3209, 3216
Zero-point energy: 118.8 kcal/mol
Entropy at 298.15 K (vibrations below 60 cm^-1 counted as 60): 475.1 J/(mol K)
Rotational constants (GHz): 1.080, 0.443, 0.348

### CC(=O)C[C@@H](Cl)S(C)(=O)=O, C5H9ClO3S

Vibrational wavenumbers, cm⁻¹: 45, 52, 69, 125, 133, 170, 190, 223, 249, 288, 324, 364, 432, 473, 510, 528, 588, 722, 748, 801, 854, 885, 972, 979, 984, 1056, 1101, 1174, 1188, 1208, 1230, 1298, 1354, 1379, 1387, 1406, 1455, 1458, 1464, 1473, 1486, 1783, 3040, 3045, 3066, 3108, 3115, 3124, 3168, 3169, 3190
Zero-point energy: 89.5 kcal/mol
Entropy at 298.15 K (vibrations below 60 cm^-1 counted as 60): 454.4 J/(mol K)
Rotational constants (GHz): 1.633, 0.641, 0.557